# Bond dissociation enthalpies of CC1CCCCC(O)C1 (computed, isolated molecules, 298.15 K, some bonds left out, ±2 kJ/mol)

| bond | radicals formed | bond dissociation enthalpy (kJ/mol) |
| --- | --- | --- |
| C-C | [CH3] (methyl radical) + OC1C[CH]CCCC1 | 359 |
| C-H | CC1CCCC[C](O)C1 + [H] (hydrogen atom) | 386 |
| C-O | CC1C[CH]CCCC1 + [OH] (hydroxyl radical) | 389 |
| C-H | CC1CC[CH]CC(O)C1 + [H] (hydrogen atom) | 402 |
| C-H | CC1C[CH]CCC(O)C1 + [H] (hydrogen atom) | 403 |
| C-H | CC1[CH]CCCC(O)C1 + [H] (hydrogen atom) | 403 |
| C-H | CC1CCC[CH]C(O)C1 + [H] (hydrogen atom) | 404 |
| C-H | CC1[CH]C(O)CCCC1 + [H] (hydrogen atom) | 405 |
| C-H | [CH2]C1CCCCC(O)C1 + [H] (hydrogen atom) | 425 |
| O-H | CC1CCCCC([O])C1 + [H] (hydrogen atom) | 440 |